Computed isomers (gas phase, 298.15 K):

**C9H14F2O2S (±1 kJ/mol)**

{"isomer": "CCO[C@H]1C[C@H](C(F)F)SC[C@H]1C=O", "enthalpy_above_the_lowest_of_these_kj_per_mol": 0.0}
{"isomer": "CCO[C@H]1C[C@H](C(F)F)SC[C@@H]1C=O", "enthalpy_above_the_lowest_of_these_kj_per_mol": 2.8}
{"isomer": "CCO[C@H]1C[C@@H](C(F)F)SC[C@@H]1C=O", "enthalpy_above_the_lowest_of_these_kj_per_mol": 4.3}
{"isomer": "CCO[C@H]1C[C@@H](C(F)F)SC[C@H]1C=O", "enthalpy_above_the_lowest_of_these_kj_per_mol": 11.9}

**C9H12OS (±2 kJ/mol)**

{"isomer": "CC(=O)c1ccc(C(C)C)s1", "enthalpy_above_the_lowest_of_these_kj_per_mol": 0.0}
{"isomer": "CSCCc1cccc(O)c1", "enthalpy_above_the_lowest_of_these_kj_per_mol": 12.9}
{"isomer": "CSCOc1cccc(C)c1", "enthalpy_above_the_lowest_of_these_kj_per_mol": 51.1}
{"isomer": "SCOCCc1ccccc1", "enthalpy_above_the_lowest_of_these_kj_per_mol": 59.7}
{"isomer": "CO[C@H](SC)c1ccccc1", "enthalpy_above_the_lowest_of_these_kj_per_mol": 64.2}
{"isomer": "C#C[C@H]1C=CCC[C@H]1[S@@](C)=O", "enthalpy_above_the_lowest_of_these_kj_per_mol": 289.3}

**C10H15N3O (±1 kJ/mol)**

{"isomer": "CO/C(CN)=N/Cc1ccc(N)cc1", "enthalpy_above_the_lowest_of_these_kj_per_mol": 0.0}
{"isomer": "CO/C(CN)=N\\Cc1ccc(N)cc1", "enthalpy_above_the_lowest_of_these_kj_per_mol": 11.8}